Bond strengths, calculated (isolated molecules, 298.15 K, some bonds left out, machine-learned potential, ±2 kJ/mol)

COC(=O)C1CN(NC(C)=O)CCO1

bond	radicals formed	bond dissociation enthalpy (kJ/mol)
C-O	methoxy radical (C[O]) + CC(=O)NN1CCOC([C]=O)C1	423
C-H	[CH2]OC(=O)C1CN(NC(C)=O)CCO1 + hydrogen atom ([H])	423
C-H	[CH2]C(=O)NN1CCOC(C(=O)OC)C1 + hydrogen atom ([H])	417
C-H	COC(=O)C1CN(NC(C)=O)C[CH]O1 + hydrogen atom ([H])	414
C-H	COC(=O)C1[CH]N(NC(C)=O)CCO1 + hydrogen atom ([H])	403
C-H	COC(=O)C1CN(NC(C)=O)[CH]CO1 + hydrogen atom ([H])	403
C-C	CO[C]=O + CC(=O)NN1C[CH]OCC1	376
C-O	methyl radical ([CH3]) + CC(=O)NN1CCOC(C([O])=O)C1	375
C-C	COC(=O)C1CN(N[C]=O)CCO1 + methyl radical ([CH3])	373
N-H	COC(=O)C1CN([N]C(C)=O)CCO1 + hydrogen atom ([H])	361
C-N	COC(=O)C1CN([NH])CCO1 + acetyl radical (C[C]=O)	323
N-N	COC(=O)C1C[N]CCO1 + CC([NH])=O	303

CC(CCC(F)(F)F)C(C)(C)C

bond	radicals formed	bond dissociation enthalpy (kJ/mol)
C-F	CC(CC[C](F)F)C(C)(C)C + fluorine atom ([F])	535
C-H	[CH2]C(C)(C)C(C)CCC(F)(F)F + hydrogen atom ([H])	424
C-C	[CH2]CC(C)C(C)(C)C + F[C](F)F	423
C-H	CC(C[CH]C(F)(F)F)C(C)(C)C + hydrogen atom ([H])	422
C-H	[CH2]C(CCC(F)(F)F)C(C)(C)C + hydrogen atom ([H])	418
C-H	CC([CH]CC(F)(F)F)C(C)(C)C + hydrogen atom ([H])	410
C-H	C[C](CCC(F)(F)F)C(C)(C)C + hydrogen atom ([H])	404
C-C	[CH2]C(C)C(C)(C)C + [CH2]C(F)(F)F	384
C-C	C[CH]C(C)(C)C + [CH2]CC(F)(F)F	361
C-C	methyl radical ([CH3]) + CC(C)(C)[CH]CCC(F)(F)F	360
C-C	C[C](C)C(C)CCC(F)(F)F + methyl radical ([CH3])	352
C-C	C[CH]CCC(F)(F)F + tert-butyl radical (C[C](C)C)	342

OCc1cnoc1

bond	radicals formed	bond dissociation enthalpy (kJ/mol)
C-H	OCc1[c]onc1 + hydrogen atom ([H])	497
C-H	OCc1[c]noc1 + hydrogen atom ([H])	491
C-C	[CH2]O + [c]1cnoc1	449
O-H	[O]Cc1cnoc1 + hydrogen atom ([H])	445
C-H	O[CH]c1cnoc1 + hydrogen atom ([H])	362
C-O	hydroxyl radical ([OH]) + [CH2]c1cnoc1	347

ClCCOc1ccccc1

bond	radicals formed	bond dissociation enthalpy (kJ/mol)
C-H	ClCCOc1cc[c]cc1 + hydrogen atom ([H])	476
C-H	ClCCOc1[c]cccc1 + hydrogen atom ([H])	472
C-H	ClCCOc1c[c]ccc1 + hydrogen atom ([H])	471
C-O	[O]CCCl + phenyl radical ([c]1ccccc1)	425
C-H	Cl[CH]COc1ccccc1 + hydrogen atom ([H])	414
C-H	ClC[CH]Oc1ccccc1 + hydrogen atom ([H])	394
C-C	[CH2]Cl + [CH2]Oc1ccccc1	360
C-Cl	chlorine atom ([Cl]) + [CH2]COc1ccccc1	354
C-O	[CH2]CCl + phenoxy radical ([O]c1ccccc1)	276

CC(C)(C)c1ncnn1C(=O)O

bond	radicals formed	bond dissociation enthalpy (kJ/mol)
C-H	CC(C)(C)c1n[c]nn1C(=O)O + hydrogen atom ([H])	496
O-H	CC(C)(C)c1ncnn1C([O])=O + hydrogen atom ([H])	476
C-O	CC(C)(C)c1ncnn1[C]=O + hydroxyl radical ([OH])	468
C-C	tert-butyl radical (C[C](C)C) + O=C(O)n1[c]ncn1	457
C-H	[CH2]C(C)(C)c1ncnn1C(=O)O + hydrogen atom ([H])	427
C-N	CC(C)(C)C1=NC=N[N]1 + O=[C]O	399
C-C	methyl radical ([CH3]) + C[C](C)c1ncnn1C(=O)O	326

Cc1cccc(C(=O)C[N+](=O)[O-])c1

bond	radicals formed	bond dissociation enthalpy (kJ/mol)
C-H	Cc1c[c]cc(C(=O)C[N+](=O)[O-])c1 + hydrogen atom ([H])	473
C-H	Cc1[c]ccc(C(=O)C[N+](=O)[O-])c1 + hydrogen atom ([H])	472
C-H	Cc1cc[c]c(C(=O)C[N+](=O)[O-])c1 + hydrogen atom ([H])	469
C-H	Cc1[c]c(C(=O)C[N+](=O)[O-])ccc1 + hydrogen atom ([H])	467
C-C	methyl radical ([CH3]) + O=C(C[N+](=O)[O-])c1c[c]ccc1	436
C-C	Cc1c[c]ccc1 + O=[C]C[N+](=O)[O-]	417
C-H	Cc1cccc(C(=O)[CH][N+](=O)[O-])c1 + hydrogen atom ([H])	410
C-H	[CH2]c1cccc(C(=O)C[N+](=O)[O-])c1 + hydrogen atom ([H])	378
C-C	Cc1cccc([C]=O)c1 + [CH2][N+](=O)[O-]	335
C-N	[CH2]C(=O)c1cccc(C)c1 + O=[N+][O-]	216

OCc1c[nH]c2cc(-c3ccccc3)ccc12

bond	radicals formed	bond dissociation enthalpy (kJ/mol)
C-H	OCc1[c][nH]c2cc(-c3ccccc3)ccc12 + hydrogen atom ([H])	499
C-C	OCc1c[nH]c2c[c]ccc12 + phenyl radical ([c]1ccccc1)	495
C-H	OCc1c[nH]c2cc(-c3ccccc3)c[c]c12 + hydrogen atom ([H])	475
C-H	OCc1c[nH]c2[c]c(-c3ccccc3)ccc12 + hydrogen atom ([H])	475
C-H	OCc1c[nH]c2cc(-c3cc[c]cc3)ccc12 + hydrogen atom ([H])	472
C-H	OCc1c[nH]c2cc(-c3ccccc3)[c]cc12 + hydrogen atom ([H])	472
C-H	OCc1c[nH]c2cc(-c3c[c]ccc3)ccc12 + hydrogen atom ([H])	470
C-H	OCc1c[nH]c2cc(-c3[c]cccc3)ccc12 + hydrogen atom ([H])	470
C-C	[CH2]O + [c]1c[nH]c2cc(-c3ccccc3)ccc12	448
O-H	[O]Cc1c[nH]c2cc(-c3ccccc3)ccc12 + hydrogen atom ([H])	448
N-H	OCC1=C[N]c2cc(-c3ccccc3)ccc21 + hydrogen atom ([H])	381
C-H	O[CH]c1c[nH]c2cc(-c3ccccc3)ccc12 + hydrogen atom ([H])	356
C-O	hydroxyl radical ([OH]) + [CH2]c1c[nH]c2cc(-c3ccccc3)ccc12	341

NCC(O)C(=O)OCC(=O)O

bond	radicals formed	bond dissociation enthalpy (kJ/mol)
O-H	NCC(O)C(=O)OCC([O])=O + hydrogen atom ([H])	471
C-O	NCC(O)C(=O)OC[C]=O + hydroxyl radical ([OH])	464
O-H	NCC([O])C(=O)OCC(=O)O + hydrogen atom ([H])	454
C-O	NCC(O)[C]=O + [O]CC(=O)O	432
N-H	[NH]CC(O)C(=O)OCC(=O)O + hydrogen atom ([H])	432
C-H	NCC(O)C(=O)O[CH]C(=O)O + hydrogen atom ([H])	403
C-H	N[CH]C(O)C(=O)OCC(=O)O + hydrogen atom ([H])	394
C-O	NC[CH]C(=O)OCC(=O)O + hydroxyl radical ([OH])	386
C-C	NC[CH]O + O=[C]OCC(=O)O	382
C-C	[CH2]OC(=O)C(O)CN + O=[C]O	381
C-N	amino radical ([NH2]) + [CH2]C(O)C(=O)OCC(=O)O	375
C-H	NC[C](O)C(=O)OCC(=O)O + hydrogen atom ([H])	356
C-O	NCC(O)C([O])=O + [CH2]C(=O)O	353
C-C	[CH2]N + O=C(O)COC(=O)[CH]O	299